Enthalpies of isomers (calculated, gas phase, 298.15 K):

C11H19NO4S (±0.3 kcal/mol):

isomer	enthalpy above the lowest of these (kcal/mol)
CC(=O)N[C@H]1CC[C@@H](S(C)(=O)=O)[C@H](C(C)=O)C1	0.0
CC(=O)N[C@H]1CC[C@H](S(C)(=O)=O)[C@@H](C(C)=O)C1	0.6
CC(=O)N[C@H]1CC[C@H](S(C)(=O)=O)[C@H](C(C)=O)C1	2.4
CC(=O)N[C@H]1CC[C@@H](S(C)(=O)=O)[C@@H](C(C)=O)C1	4.5

C8H19N3S (±0.2 kcal/mol):

isomer	enthalpy above the lowest of these (kcal/mol)
CN(C)[C@H]1CC[C@H](NN)CCS1	0.0
CN(C)[C@H]1CC[C@@H](NN)CCS1	0.6

C13H14Cl2O (±0.3 kcal/mol):

isomer	enthalpy above the lowest of these (kcal/mol)
C=C[C@H](OC/C=C/CCl)c1ccc(Cl)cc1	0.0
C=C[C@H](OC/C=C\CCl)c1ccc(Cl)cc1	0.2

C8H11NO5 (±0.2 kcal/mol):

isomer	enthalpy above the lowest of these (kcal/mol)
COC(=O)[C@H]1CCC(=O)[C@H]([N+](=O)[O-])C1	0.0
COC(=O)[C@H]1CCC(=O)[C@@H]([N+](=O)[O-])C1	1.0

C13H15NO3 (±0.3 kcal/mol):

isomer	enthalpy above the lowest of these (kcal/mol)
CC(=O)N/C=C\C(=O)OCc1ccc(C)cc1	0.0
CC(=O)N/C=C/C(=O)OCc1ccc(C)cc1	5.4

C11H10Cl2O2 (±0.2 kcal/mol):

isomer	enthalpy above the lowest of these (kcal/mol)
O=C(/C=C/CCl)OCc1ccc(Cl)cc1	0.0
O=C(/C=C\CCl)OCc1ccc(Cl)cc1	1.4

C13H16FN5O3S (±1 kcal/mol):

isomer	enthalpy above the lowest of these (kcal/mol)
COC(=O)c1snc(F)c1N(O)C(C)(C)CNc1cccnn1	0.0
COC(Cc1nncs1)(OC)[C@H]1CCOc2c(cnnc2F)N1	7.8
C[C@H]1C[C@H]2[C@@H]1C[C@H]2/N=C(/F)c1cc(S(=O)(=O)N/C=N/O)ncn1	37.4

C10H10N4O2S (±0.7 kcal/mol):

isomer	enthalpy above the lowest of these (kcal/mol)
c1cnc2c(c1)CC[C@H](COc1nnns1)O2	0.0
NNc1cccc(S(=O)(=O)c2cnccn2)c1	4.2
CS(=O)(=O)c1ccc(/C=C/c2cn[nH]c2)nn1	14.9